**Computed electron affinities of radicals (isolated molecules, 298.15 K, ±0.6 kcal/mol)**

radical                       anion                          electron affinity (kcal/mol)
Cc1cc(C([NH])=O)oc1Cc1ccccc1  Cc1cc(C([NH-])=O)oc1Cc1ccccc1  69.6